## Reaction enthalpies from bond strengths, calculated (isolated molecules, 298.15 K, bond dissociation enthalpies in kcal/mol, ±0.5 kcal/mol)

COC1CC(N)CO1 + F (hydrogen fluoride) → CF (fluoromethane) + NC1COC(O)C1; broken C-O in COC1CC(N)CO1 84.4, F-H in F (hydrogen fluoride) 136.3; formed C-F in CF (fluoromethane) 110.3, O-H in NC1COC(O)C1 107.3; ΔH 220.7 - 217.6 = 3.1 kcal/mol

COC1COC(CN)C1 + S (hydrogen sulfide) → CS (methanethiol) + NCC1CC(O)CO1; broken C-O in COC1COC(CN)C1 83.5, S-H in S (hydrogen sulfide) 90.9; formed C-S in CS (methanethiol) 74.4, O-H in NCC1CC(O)CO1 109.4; ΔH 174.4 - 183.8 = -9.4 kcal/mol